Vibrations (computed, isolated molecules, harmonic):

**CCc1cccc(OCC(N)=O)c1, C10H13NO2**

Frequencies (harmonic, cm-1): 22, 43, 55, 66, 135, 192, 206, 254, 296, 319, 328, 368, 396, 464, 501, 525, 529, 556, 609, 629, 672, 713, 732, 792, 802, 875, 880, 902, 909, 988, 999, 1014, 1045, 1077, 1092, 1094, 1104, 1117, 1178, 1202, 1269, 1274, 1298, 1334, 1354, 1360, 1376, 1400, 1412, 1478, 1494, 1496, 1504, 1515, 1531, 1615, 1645, 1653, 1775, 3036, 3046, 3074, 3086, 3118, 3119, 3132, 3178, 3189, 3195, 3210, 3603, 3742
Zero-point energy: 136.1 kcal/mol
Entropy at 298.15 K (vibrations below 60 cm^-1 counted as 60): 470.5 J/(mol K)
Rotational constants (GHz): 1.092, 0.581, 0.428

**CCc1cccc(OCC=O)c1, C10H12O2**

Frequencies (harmonic, cm-1): 22, 48, 55, 112, 145, 194, 220, 256, 319, 322, 384, 413, 463, 526, 534, 609, 630, 709, 724, 757, 791, 803, 871, 902, 913, 989, 1001, 1013, 1056, 1074, 1092, 1099, 1117, 1123, 1179, 1205, 1269, 1273, 1294, 1332, 1352, 1357, 1370, 1408, 1413, 1474, 1488, 1496, 1504, 1515, 1532, 1645, 1651, 1787, 2943, 3038, 3044, 3051, 3086, 3110, 3118, 3120, 3178, 3193, 3196, 3212
Zero-point energy: 124.5 kcal/mol
Entropy at 298.15 K (vibrations below 60 cm^-1 counted as 60): 449.9 J/(mol K)
Rotational constants (GHz): 1.206, 0.697, 0.472

**CCc1cccc(OCCO)c1, C10H14O2**

Frequencies (harmonic, cm-1): 25, 48, 62, 117, 138, 176, 224, 243, 298, 307, 327, 388, 450, 464, 499, 524, 628, 632, 710, 748, 787, 794, 862, 884, 889, 927, 952, 982, 1002, 1014, 1070, 1090, 1093, 1117, 1126, 1140, 1186, 1197, 1241, 1269, 1275, 1301, 1332, 1346, 1362, 1388, 1409, 1412, 1445, 1489, 1496, 1504, 1508, 1510, 1515, 1528, 1634, 1662, 3017, 3027, 3038, 3045, 3074, 3086, 3111, 3119, 3121, 3175, 3181, 3194, 3225, 3829
Zero-point energy: 140.1 kcal/mol
Entropy at 298.15 K (vibrations below 60 cm^-1 counted as 60): 457.9 J/(mol K)
Rotational constants (GHz): 1.870, 0.437, 0.374

**CCc1cccc(OCN)c1, C9H13NO**

Frequencies (harmonic, cm-1): 24, 52, 113, 141, 152, 224, 239, 302, 328, 365, 370, 461, 466, 524, 625, 632, 711, 749, 786, 793, 835, 882, 891, 925, 960, 982, 992, 1013, 1033, 1081, 1093, 1124, 1181, 1188, 1199, 1258, 1268, 1297, 1332, 1346, 1362, 1400, 1411, 1422, 1491, 1496, 1503, 1514, 1525, 1534, 1632, 1662, 1680, 3037, 3039, 3044, 3085, 3093, 3117, 3120, 3176, 3182, 3194, 3223, 3528, 3616
Zero-point energy: 130.1 kcal/mol
Entropy at 298.15 K (vibrations below 60 cm^-1 counted as 60): 432.4 J/(mol K)
Rotational constants (GHz): 2.393, 0.554, 0.471